## Calculated conformers (gas phase, atoms numbered as in the SMILES, hydrogens last, from a machine-learned potential, ±0.1 kcal/mol)

### C[C@@H]1C(=O)NC(=O)[C@H]1B(O)O

conformer  shape                                                                                     energy above the lowest (kcal/mol)
1          C6-C8-B9-O10 151°; C8-B9-O10-H18 179°; C8-B9-O11-H19 5°; hydrogen bond O11-H···O7 2.00 Å  0.00
2          C6-C8-B9-O10 74°; C8-B9-O10-H18 -178°; C8-B9-O11-H19 177°                                 7.59
3          C6-C8-B9-O10 -114°; C8-B9-O10-H18 179°; C8-B9-O11-H19 -178°                               7.66

### FC(F)(F)OC1=NCCO1

conformer  shape                               energy above the lowest (kcal/mol)
1          F1-C2-O5-C6 -179°; C2-O5-C6-N7 -3°  0.00
2          F1-C2-O5-C6 48°; C2-O5-C6-N7 -151°  1.85

### O=C(NC1CCCCC1)[C@@H]1CCC[C@@](S)(C#C/C=N\O)CS1

conformer  shape                                                                                                                  energy above the lowest (kcal/mol)
1          O1-C2-N3-C4 9°; C2-N3-C4-C5 -158°; O1-C2-C10-C11 41°; C13-C14-S15-H42 -80°; C18-N19-O20-H44 179°; N3 on C4 equatorial  0.00
2          O1-C2-N3-C4 -1°; C2-N3-C4-C5 -78°; O1-C2-C10-C11 -25°; C13-C14-S15-H42 80°; C18-N19-O20-H44 180°; N3 on C4 equatorial  0.12
3          O1-C2-N3-C4 10°; C2-N3-C4-C5 -164°; O1-C2-C10-C11 21°; C13-C14-S15-H42 172°; C18-N19-O20-H44 -180°; N3 on C4 axial     1.91
4          O1-C2-N3-C4 -4°; C2-N3-C4-C5 64°; O1-C2-C10-C11 -96°; C13-C14-S15-H42 158°; C18-N19-O20-H44 180°; N3 on C4 equatorial  3.00
5          O1-C2-N3-C4 8°; C2-N3-C4-C5 -152°; O1-C2-C10-C11 -6°; C13-C14-S15-H42 -59°; C18-N19-O20-H44 179°                       3.62

### CC(C)c1ccncc1N

conformer  shape                                   energy above the lowest (kcal/mol)
1          C1-C2-C4-C5 -104°; C8-C9-N10-H21 -151°  0.00
2          C1-C2-C4-C5 -26°; C8-C9-N10-H21 -147°   0.11
3          C1-C2-C4-C5 114°; C8-C9-N10-H21 -147°   1.71

### CC(=O)NCOC(=O)CC(C)C

conformer  shape                                                                                    energy above the lowest (kcal/mol)
1          C1-C2-N4-C5 -172°; C2-N4-C5-O6 88°; N4-C5-O6-C7 67°; C5-O6-C7-O8 1°; O6-C7-C9-C10 62°    0.00
2          C1-C2-N4-C5 -173°; C2-N4-C5-O6 91°; N4-C5-O6-C7 69°; C5-O6-C7-O8 -3°; O6-C7-C9-C10 157°  0.11
3          C1-C2-N4-C5 -175°; C2-N4-C5-O6 94°; N4-C5-O6-C7 67°; C5-O6-C7-O8 0°; O6-C7-C9-C10 -161°  0.18
4          C1-C2-N4-C5 -173°; C2-N4-C5-O6 89°; N4-C5-O6-C7 67°; C5-O6-C7-O8 1°; O6-C7-C9-C10 97°    0.86
5          C1-C2-N4-C5 173°; C2-N4-C5-O6 -86°; N4-C5-O6-C7 180°; C5-O6-C7-O8 1°; O6-C7-C9-C10 161°  2.96

### CC(=O)[C@@H]1CC[C@H](CF)C1=O

conformer  shape                                energy above the lowest (kcal/mol)
1          C1-C2-C4-C5 -167°; C6-C7-C8-F9 66°   0.00
2          C1-C2-C4-C5 173°; C6-C7-C8-F9 -58°   0.27
3          C1-C2-C4-C5 -168°; C6-C7-C8-F9 -53°  1.48
4          C1-C2-C4-C5 80°; C6-C7-C8-F9 -54°    1.99